Computed positions (Å) and forces (eV/Å, ±0.009), distorted molecules. Atoms in the order of the SMILES, hydrogens last

O=C(C[C@@H]1CO1)c1ccc(Cl)cc1

Energy above the relaxed shape: 11.492 eV

{"atoms": ["O", "C", "C", "C", "C", "O", "C", "C", "C", "C", "Cl", "C", "C", "H", "H", "H", "H", "H", "H", "H", "H", "H"],
 "positions": [[-2.467, 0.54, -0.356], [-1.476, 0.279, -0.58], [-0.896, 0.495, -1.6], [-0.029, 1.654, -1.765], [1.124, 1.943, -2.841], [1.307, 1.707, -1.308], [-0.509, -0.387, 0.627], [0.575, -0.692, 0.644], [1.249, -1.689, 1.467], [0.62, -1.782, 2.654], [1.641, -2.679, 4.026], [-0.662, -1.507, 2.795], [-1.381, -0.705, 2.012], [-1.73, 0.563, -2.324], [-0.315, -0.411, -2.032], [-0.451, 2.649, -1.395], [1.289, 1.051, -3.464], [1.609, 2.983, -3.156], [1.343, -0.453, -0.255], [2.465, -1.646, 1.4], [-1.222, -1.644, 3.926], [-2.351, -0.677, 2.023]],
 "forces": [[-21.451, 4.795, 5.649], [12.7, -7.982, 14.675], [9.7, 0.057, -20.496], [2.11, 5.737, -0.207], [-0.718, 0.134, 2.789], [0.451, -1.079, -2.348], [-24.535, 6.238, 2.642], [23.237, -7.019, -4.035], [3.683, 3.254, 0.781], [5.55, -3.72, 1.135], [-1.672, 1.163, -1.544], [-5.721, 0.934, 6.967], [6.986, -0.398, -5.73], [0.619, 0.547, -0.53], [-0.577, 1.133, 0.993], [-0.302, -1.524, -0.746], [0.492, 0.577, 0.452], [-1.786, -2.392, 0.707], [-1.992, -0.19, 1.594], [-3.291, -0.869, 0.117], [1.79, -0.277, -3.15], [-5.271, 0.881, 0.285]]}

Bond to hydrogen, length, relaxed length, force on H away from its neighbour:
C3–H14 1.107 1.089 -0.086
C3–H15 1.160 1.090 -1.544
C4–H16 1.142 1.085 -1.457
C5–H17 1.100 1.083 -0.650
C5–H18 1.190 1.082 -3.006
C8–H19 1.206 1.080 -2.494
C9–H20 1.219 1.079 -3.321
C12–H21 1.269 1.080 -3.566
C13–H22 0.970 1.081 5.297

c1ccc(O[C@@H]2CC[C@H]2c2ccco2)cc1

Energy above the relaxed shape: 5.535 eV

{"atoms": ["C", "C", "C", "C", "O", "C", "C", "C", "C", "C", "C", "C", "C", "O", "C", "C", "H", "H", "H", "H", "H", "H", "H", "H", "H", "H", "H", "H", "H", "H"],
 "positions": [[-1.805, -3.096, 1.202], [-1.105, -3.072, 2.326], [0.075, -2.303, 2.283], [0.252, -1.497, 1.208], [1.23, -0.481, 1.194], [1.758, 0.085, 0.149], [2.896, 0.935, 0.256], [2.126, 2.063, -0.399], [0.925, 1.546, 0.017], [-0.252, 1.645, -0.821], [-1.541, 2.073, -0.611], [-2.149, 2.012, -2.009], [-1.227, 1.485, -2.886], [-0.167, 1.197, -2.107], [-0.629, -1.426, 0.107], [-1.795, -2.46, 0.125], [-2.84, -3.706, 1.238], [-1.184, -3.666, 3.111], [0.769, -2.264, 3.132], [1.624, -0.335, -0.876], [3.742, 0.369, -0.214], [3.197, 1.066, 1.42], [2.239, 2.031, -1.486], [2.495, 3.082, -0.054], [0.654, 1.774, 1.071], [-1.881, 2.481, 0.28], [-3.396, 2.269, -2.362], [-1.231, 1.111, -3.912], [-0.518, -0.741, -0.78], [-2.469, -2.34, -0.715]],
 "forces": [[-8.285, -6.87, 3.644], [5.001, 3.068, -1.155], [-0.483, -0.676, 2.021], [0.096, 3.385, -4.185], [0.056, -4.352, 4.735], [-5.379, 2.303, -3.477], [4.934, -0.74, 2.669], [6.523, 4.09, -1.353], [-4.509, -2.748, 1.852], [-2.477, 0.173, -0.765], [0.752, -0.511, -4.192], [-4.023, 0.701, -0.048], [-1.492, 0.231, 2.43], [3.262, -0.426, -0.751], [-2.145, -2.703, -0.496], [5.236, 8.488, -6.226], [2.271, 0.616, 0.409], [-1.103, -2.593, 3.187], [-0.316, -0.001, -0.489], [0.251, -0.597, 0.904], [0.015, 1.354, 0.255], [-0.834, 0.115, -2.723], [0.067, -0.018, 0.071], [-0.772, -0.908, -0.566], [0.159, -0.102, -0.695], [-0.905, 0.65, 1.16], [4.232, -0.683, 1.333], [0.037, 0.371, 0.629], [0.014, -0.866, 1.38], [-0.184, -0.751, 0.441]]}

Bond to hydrogen, length, relaxed length, force on H away from its neighbour:
C1–H17 1.202 1.080 -2.256
C2–H18 0.988 1.081 4.181
C3–H19 1.097 1.081 -0.578
C6–H20 1.116 1.092 -0.636
C7–H21 1.121 1.086 -0.779
C7–H22 1.209 1.089 -2.816
C8–H23 1.093 1.088 -0.063
C8–H24 1.137 1.087 -1.236
C9–H25 1.112 1.091 -0.718
C11–H26 1.037 1.076 1.549
C12–H27 1.321 1.076 -4.483
C13–H28 1.092 1.074 -0.718
C15–H29 1.126 1.079 -1.612
C16–H30 1.084 1.082 -0.311

CP(C)CC=C=CC1CCC1

Energy above the relaxed shape: 0.359 eV

{"atoms": ["C", "P", "C", "C", "C", "C", "C", "C", "C", "C", "C", "H", "H", "H", "H", "H", "H", "H", "H", "H", "H", "H", "H", "H", "H", "H", "H", "H"],
 "positions": [[-3.977, -0.977, -2.32], [-3.438, -1.102, -0.568], [-2.188, -2.434, -0.741], [-2.293, 0.355, -0.539], [-1.575, 0.456, 0.776], [-0.296, 0.215, 0.929], [0.988, -0.006, 1.061], [2.042, 1.045, 0.941], [3.221, 0.803, -0.034], [4.149, 1.492, 0.989], [3.092, 1.183, 2.072], [-3.129, -0.879, -3.0], [-4.544, -1.868, -2.589], [-4.632, -0.115, -2.441], [-2.69, -3.381, -0.935], [-1.488, -2.226, -1.552], [-1.63, -2.53, 0.19], [-1.663, 0.288, -1.263], [-2.904, 1.246, -0.7], [-2.168, 0.707, 1.649], [1.327, -1.018, 1.268], [1.582, 2.013, 0.739], [3.143, 1.22, -1.035], [3.44, -0.263, -0.106], [5.15, 1.088, 1.123], [4.218, 2.561, 0.799], [3.277, 0.215, 2.539], [2.906, 1.924, 2.846]],
 "forces": [[0.015, 0.005, -0.006], [-0.089, -0.004, 0.066], [0.035, -0.003, 0.003], [-3.925, 0.481, 4.525], [-0.078, 0.018, 0.077], [-0.011, -0.002, -0.016], [-0.006, -0.019, -0.003], [-0.015, 0.042, -0.006], [0.004, -0.004, -0.001], [0.021, -0.026, 0.007], [0.005, 0.01, -0.01], [-0.011, -0.006, -0.011], [0.008, 0.005, -0.001], [-0.001, 0.003, -0.004], [0.001, 0.015, -0.001], [0.005, -0.02, -0.004], [-0.002, 0.004, -0.007], [4.092, -0.49, -4.705], [-0.062, -0.004, 0.084], [0.016, -0.004, 0.006], [0.002, 0.012, -0.001], [0.013, -0.033, 0.005], [0.002, 0.003, -0.01], [0.001, 0.001, 0.004], [-0.023, 0.012, -0.002], [0.002, 0.005, 0.005], [0.005, -0.006, -0.003], [-0.003, 0.001, 0.011]]}

Bond to hydrogen, length, relaxed length, force on H away from its neighbour:
C1–H12 1.091 1.091 -0.002
C1–H13 1.090 1.090 -0.008
C1–H14 1.089 1.089 0.003
C3–H15 1.089 1.089 -0.013
C3–H16 1.091 1.091 0.002
C3–H17 1.090 1.090 -0.007
C4–H18 0.962 1.092 6.254
C4–H19 1.092 1.092 0.019
C5–H20 1.085 1.085 -0.005
C7–H21 1.087 1.087 -0.011
C8–H22 1.091 1.091 -0.036
C9–H23 1.087 1.087 0.010
C9–H24 1.091 1.091 -0.001
C10–H25 1.088 1.088 -0.026
C10–H26 1.088 1.088 0.004
C11–H27 1.091 1.091 0.005
C11–H28 1.088 1.088 0.009